**Acidities (calculated, isolated molecules, 298.15 K, ±0.7 kcal/mol)**

**C=C(CC(=O)C1CC1(C#N)[N+](=O)[O-])n1cnnn1**

ion formed	atom	deprotonation enthalpy (kcal/mol)
C=C([CH-]C(=O)C1CC1(C#N)[N+](=O)[O-])n1cnnn1	C	323.8
C=C(CC(=O)[C-]1CC1(C#N)[N+](=O)[O-])n1cnnn1	C	333.8

**C=C(CCO)C(=O)C1(C(F)F)CCCC(F)(SC)C1**

ion formed	atom	deprotonation enthalpy (kcal/mol)
C=C(CC[O-])C(=O)C1(C(F)F)CCCC(F)(SC)C1	O	351.3